**Calculated proton affinities (isolated molecules, 298.15 K, from a machine-learned potential, ±2 kJ/mol)**

C=Cc1nc(CS)ns1:

ion formed: atom | proton affinity (kJ/mol)
C=Cc1[nH+]c(CS)ns1: N | 899.4
C=Cc1nc(CS)[nH+]s1: N | 888.6

C=Cc1nc(OC(F)(F)F)nc(C(N)=O)c1N:

C=Cc1[nH+]c(OC(F)(F)F)nc(C(N)=O)c1N: N | 893.3
C=Cc1nc(OC(F)(F)F)nc(C(N)=[OH+])c1N: O | 886.4
C=Cc1nc(OC(F)(F)F)nc(C(N)=O)c1[NH3+]: N | 884.4
C=Cc1nc(OC(F)(F)F)[nH+]c(C(N)=O)c1N: N | 880.1
C=Cc1nc([OH+]C(F)(F)F)nc(C(N)=O)c1N: O | 711.9

C=Cc1nc2nc(C(C)NC)c(NO)c(F)c2nc1C(F)(F)F:

C=Cc1nc2nc(C(C)[NH2+]C)c(NO)c(F)c2nc1C(F)(F)F: N | 963.6
C=Cc1nc2[nH+]c(C(C)NC)c(NO)c(F)c2nc1C(F)(F)F: N | 957.1
C=Cc1nc2nc(C(C)NC)c(NO)c(F)c2[nH+]c1C(F)(F)F: N | 909.5

C=Cc1ncc(O)s1:

C=Cc1[nH+]cc(O)s1: N | 923.4
C=Cc1ncc([OH2+])s1: O | 701.1

C=Cc1ncc2ccncc2n1:

C=Cc1ncc2cc[nH+]cc2n1: N | 921.1
C=Cc1ncc2ccncc2[nH+]1: N | 910.8
C=Cc1nc2cnccc2c[nH+]1: N | 899.6

C=Cc1ncn(CCc2nc(Cl)[nH]c2S)n1:

C=Cc1ncn(CCc2nc(Cl)[nH]c2S)[nH+]1: N | 955.3
C=Cc1ncn(CCc2[nH+]c(Cl)[nH]c2S)n1: N | 955.2
C=Cc1nn(CCc2nc(Cl)[nH]c2S)c[nH+]1: N | 949.8

C=Cc1ncn([Si](C)(C)C)n1:

C=Cc1nn([Si](C)(C)C)c[nH+]1: N | 950.1
C=Cc1ncn([Si](C)(C)C)[nH+]1: N | 921.5

C=Cc1ncnc(N(CO)CF)n1:

C=Cc1nc(N(CO)CF)nc[nH+]1: N | 910.6
C=Cc1nc[nH+]c(N(CO)CF)n1: N | 905.0
C=Cc1ncnc(N(CO)CF)[nH+]1: N | 901.8
C=Cc1ncnc([NH+](CO)CF)n1: N | 828.7